**Conformers, computed (isolated molecules, atoms numbered as in the SMILES, hydrogens last, machine-learned potential, ±0.4 kJ/mol)**

CC(=O)Oc1ccc2c(C(N)=O)c[nH]c2c1:

conformer: shape, relative energy (kJ/mol)
- 1: C1-C2-O4-C5 178°; C2-O4-C5-C6 -130°; C8-C9-C10-N11 -15°; C9-C10-N11-H22 -25°, 0.0
- 2: C1-C2-O4-C5 179°; C2-O4-C5-C6 -70°; C8-C9-C10-N11 16°; C9-C10-N11-H22 24°, 0.1
- 3: C1-C2-O4-C5 -178°; C2-O4-C5-C6 130°; C8-C9-C10-N11 -168°; C9-C10-N11-H22 171°, 0.4
- 4: C1-C2-O4-C5 178°; C2-O4-C5-C6 -98°; C8-C9-C10-N11 -14°; C9-C10-N11-H22 -24°, 0.9
- 5: C1-C2-O4-C5 -179°; C2-O4-C5-C6 -1°; C8-C9-C10-N11 -168°; C9-C10-N11-H22 171°, 10.0

CC(=O)Oc1ccc2c(C3CC3)c[nH]c2c1:

- 1: C1-C2-O4-C5 178°; C2-O4-C5-C6 -128°; C8-C9-C10-C11 77°, 0.0
- 2: C1-C2-O4-C5 -180°; C2-O4-C5-C6 65°; C8-C9-C10-C11 35°, 3.3
- 3: C1-C2-O4-C5 -2°; C2-O4-C5-C6 -86°; C8-C9-C10-C11 -147°, 13.5
- 4: C1-C2-O4-C5 -2°; C2-O4-C5-C6 -86°; C8-C9-C10-C11 79°, 13.6
- 5: C1-C2-O4-C5 -1°; C2-O4-C5-C6 -89°; C8-C9-C10-C11 -36°, 16.3